Vibrations (computed, isolated molecules, harmonic)

C=CCNC(=O)[C@H](N)Cc1ccccc1, C12H16N2O

Frequencies (harmonic, cm-1): 20, 23, 45, 63, 96, 106, 114, 195, 233, 267, 273, 308, 356, 392, 416, 440, 447, 494, 524, 565, 604, 629, 671, 686, 718, 754, 772, 813, 860, 869, 884, 925, 932, 939, 942, 994, 995, 1011, 1016, 1019, 1032, 1051, 1089, 1106, 1120, 1172, 1173, 1187, 1202, 1224, 1233, 1257, 1287, 1308, 1316, 1335, 1365, 1370, 1376, 1413, 1461, 1480, 1484, 1488, 1532, 1562, 1629, 1653, 1662, 1695, 1729, 3050, 3060, 3062, 3115, 3118, 3142, 3157, 3164, 3178, 3189, 3196, 3206, 3237, 3489, 3590, 3595
Zero-point energy: 165.8 kcal/mol
Entropy at 298.15 K (vibrations below 60 cm^-1 counted as 60): 509.4 J/(mol K)
Rotational constants (GHz): 0.763, 0.460, 0.351

C=CCNC(=O)[C@H](N)Cl, C5H9ClN2O

Frequencies (harmonic, cm-1): 22, 67, 74, 98, 165, 230, 299, 308, 349, 381, 432, 471, 519, 580, 667, 706, 771, 794, 901, 932, 952, 1016, 1032, 1088, 1130, 1170, 1233, 1247, 1277, 1308, 1318, 1369, 1444, 1465, 1511, 1567, 1634, 1698, 1770, 3040, 3112, 3130, 3146, 3164, 3242, 3532, 3624, 3647
Zero-point energy: 91.0 kcal/mol
Entropy at 298.15 K (vibrations below 60 cm^-1 counted as 60): 424.6 J/(mol K)
Rotational constants (GHz): 2.630, 0.636, 0.561